## Conformers (calculated, isolated molecules, atoms numbered as in the SMILES, hydrogens last, machine-learned potential, ±0.1 kcal/mol)

### C=C(C)C[C@H](C#N)CO

conformer	shape	ΔE (kcal/mol)
1	C1-C2-C4-C5 -109°; C2-C4-C5-C6 -174°; C4-C5-C8-O9 60°; C5-C8-O9-H20 69°	0.00
2	C1-C2-C4-C5 -115°; C2-C4-C5-C6 -177°; C4-C5-C8-O9 -74°; C5-C8-O9-H20 70°	0.16
3	C1-C2-C4-C5 116°; C2-C4-C5-C6 78°; C4-C5-C8-O9 -55°; C5-C8-O9-H20 81°	0.41
4	C1-C2-C4-C5 -4°; C2-C4-C5-C6 -66°; C4-C5-C8-O9 61°; C5-C8-O9-H20 69°	0.64
5	C1-C2-C4-C5 78°; C2-C4-C5-C6 179°; C4-C5-C8-O9 58°; C5-C8-O9-H20 69°	0.70

### CC(=O)N[C@]1(C)CN(C=O)[C@H]2S[C@H]21

conformer	shape	ΔE (kcal/mol)
1	C1-C2-N4-C5 178°; C2-N4-C5-C6 -64°; C7-N8-C9-O10 -10°	0.00
2	C1-C2-N4-C5 -178°; C2-N4-C5-C6 -65°; C7-N8-C9-O10 -10°	0.01
3	C1-C2-N4-C5 -179°; C2-N4-C5-C6 65°; C7-N8-C9-O10 173°	0.88
4	C1-C2-N4-C5 -177°; C2-N4-C5-C6 -178°; C7-N8-C9-O10 5°	1.44
5	C1-C2-N4-C5 180°; C2-N4-C5-C6 63°; C7-N8-C9-O10 -9°	1.70

### CC(=O)N[C@]1(C)CN(C=O)[C@@H]2S[C@@H]21

conformer	shape	ΔE (kcal/mol)
1	C1-C2-N4-C5 176°; C2-N4-C5-C6 70°; C7-N8-C9-O10 -170°	0.00
2	C1-C2-N4-C5 -174°; C2-N4-C5-C6 -69°; C7-N8-C9-O10 9°	0.34
3	C1-C2-N4-C5 -171°; C2-N4-C5-C6 -70°; C7-N8-C9-O10 10°	0.34
4	C1-C2-N4-C5 172°; C2-N4-C5-C6 70°; C7-N8-C9-O10 9°	0.54
5	C1-C2-N4-C5 -15°; C2-N4-C5-C6 68°; C7-N8-C9-O10 9°	6.04

### CC(=O)O/C=N\OC(=O)CB(O)O

conformer	shape	ΔE (kcal/mol)
1	C1-C2-O4-C5 -180°; C2-O4-C5-N6 -179°; C5-N6-O7-C8 180°; N6-O7-C8-O9 -180°; O7-C8-C10-B11 -179°; hydrogen bond O13-H···O9 1.88 Å	0.00
2	C1-C2-O4-C5 -179°; C2-O4-C5-N6 179°; C5-N6-O7-C8 170°; N6-O7-C8-O9 173°; O7-C8-C10-B11 80°; hydrogen bond O12-H···N6 1.98 Å	1.56
3	C1-C2-O4-C5 175°; C2-O4-C5-N6 -63°; C5-N6-O7-C8 -179°; N6-O7-C8-O9 6°; O7-C8-C10-B11 77°; hydrogen bond O12-H···O3 2.00 Å	2.62